Computed geometry and vibrations (isolated molecules, Å, at the energy minimum)

**C[Si](C)(C)/C=C/C=C/C=C\O, C9H16OSi**

27
C9H16OSi
C -1.123 2.418 -1.059
Si 0.451 2.366 -0.054
C 0.255 3.404 1.488
C 1.876 3.035 -1.061
C 0.811 0.606 0.429
C 0.043 -0.449 0.090
C 0.316 -1.821 0.462
C -0.474 -2.857 0.114
C -0.213 -4.231 0.477
C -0.972 -5.285 0.139
O -2.113 -5.266 -0.596
H -1.349 3.444 -1.353
H -1.037 1.824 -1.970
H -1.973 2.043 -0.487
H -0.572 3.046 2.102
H 0.060 4.447 1.232
H 1.160 3.375 2.098
H 2.806 3.001 -0.491
H 1.700 4.073 -1.348
H 2.022 2.452 -1.971
H 1.696 0.389 1.027
H -0.853 -0.290 -0.505
H 1.208 -2.008 1.051
H -1.358 -2.627 -0.475
H 0.668 -4.438 1.069
H -0.720 -6.290 0.441
H -2.316 -4.361 -0.847

Vibrational wavenumbers, cm⁻¹: 25, 54, 62, 86, 131, 153, 156, 172, 178, 181, 198, 201, 232, 242, 291, 308, 383, 415, 481, 536, 621, 676, 694, 701, 702, 744, 746, 780, 792, 813, 861, 865, 878, 888, 941, 964, 1020, 1026, 1143, 1150, 1205, 1242, 1286, 1286, 1294, 1305, 1325, 1338, 1367, 1443, 1458, 1460, 1462, 1470, 1471, 1479, 1609, 1661, 1693, 3026, 3026, 3027, 3093, 3107, 3108, 3110, 3112, 3114, 3114, 3115, 3122, 3147, 3189, 3227, 3830
Zero-point energy: 141.3 kcal/mol
Entropy at 298.15 K (vibrations below 60 cm^-1 counted as 60): 518.3 J/(mol K)
Rotational constants (GHz): 2.409, 0.263, 0.256

**C[Si](C)(C)/C=C/C=C\C=C/O, C9H16OSi**

27
C9H16OSi
C 2.463 1.570 1.859
Si 0.709 1.139 1.379
C -0.396 1.301 2.878
C 0.114 2.267 0.017
C 0.649 -0.623 0.777
C 0.247 -0.979 -0.460
C 0.178 -2.352 -0.935
C -0.376 -2.740 -2.103
C -1.104 -1.890 -3.045
C -2.093 -1.043 -2.722
O -2.580 -0.796 -1.484
H 2.520 2.582 2.262
H 3.131 1.510 1.000
H 2.840 0.887 2.623
H -1.431 1.063 2.631
H -0.368 2.317 3.274
H -0.079 0.625 3.674
H 0.760 2.210 -0.860
H -0.901 2.013 -0.294
H 0.109 3.304 0.358
H 0.932 -1.432 1.450
H -0.048 -0.213 -1.170
H 0.637 -3.105 -0.305
H -0.281 -3.784 -2.381
H -0.911 -2.017 -4.101
H -2.626 -0.481 -3.475
H -2.095 -1.333 -0.847

Vibrational wavenumbers, cm⁻¹: 24, 46, 69, 92, 138, 154, 171, 181, 184, 193, 208, 215, 224, 266, 309, 352, 374, 486, 528, 601, 633, 678, 701, 703, 722, 742, 758, 781, 792, 842, 854, 866, 868, 890, 938, 957, 987, 1040, 1079, 1109, 1203, 1242, 1274, 1287, 1288, 1295, 1331, 1368, 1412, 1458, 1459, 1460, 1462, 1470, 1471, 1479, 1608, 1658, 1688, 3026, 3026, 3026, 3092, 3107, 3108, 3110, 3111, 3113, 3114, 3143, 3149, 3166, 3185, 3219, 3761
Zero-point energy: 141.7 kcal/mol
Entropy at 298.15 K (vibrations below 60 cm^-1 counted as 60): 507.4 J/(mol K)
Rotational constants (GHz): 1.649, 0.445, 0.407